Calculated geometry and vibrations (isolated molecules, Å, at the energy minimum):

CCO[C@]1(C#N)[C@H](/C=N/O)[C@H]1COC1CCNCC1, C13H21N3O3:

Vibrational wavenumbers, cm⁻¹: 24, 33, 44, 57, 65, 75, 82, 100, 119, 141, 167, 182, 211, 229, 246, 249, 291, 310, 322, 346, 370, 395, 402, 415, 421, 439, 499, 514, 540, 596, 615, 650, 686, 712, 805, 813, 824, 841, 879, 901, 916, 918, 948, 956, 975, 1004, 1015, 1029, 1038, 1064, 1074, 1081, 1092, 1103, 1135, 1151, 1156, 1162, 1164, 1189, 1190, 1195, 1218, 1226, 1262, 1271, 1276, 1285, 1313, 1325, 1328, 1358, 1368, 1371, 1380, 1396, 1405, 1412, 1433, 1441, 1452, 1467, 1482, 1487, 1493, 1496, 1503, 1509, 1514, 1523, 1533, 1699, 2281, 2960, 2976, 2991, 3000, 3017, 3031, 3046, 3052, 3053, 3059, 3084, 3094, 3098, 3103, 3134, 3140, 3149, 3165, 3184, 3534, 3846
Zero-point energy: 213.6 kcal/mol
Entropy at 298.15 K (vibrations below 60 cm^-1 counted as 60): 611.5 J/(mol K)
Rotational constants (GHz): 0.606, 0.197, 0.178

40
C13H21N3O3
C -1.055 1.962 3.444
C -0.829 1.355 2.084
O -1.893 0.427 1.842
C -1.759 -0.212 0.624
C -1.959 0.632 -0.541
N -2.096 1.297 -1.478
C -2.266 -1.635 0.534
C -2.880 -2.240 1.723
N -3.823 -3.079 1.553
O -4.275 -3.561 2.787
C -0.783 -1.352 0.511
C 0.015 -1.547 -0.738
O 1.145 -0.710 -0.646
C 1.872 -0.607 -1.874
C 3.297 -0.218 -1.518
C 3.360 1.202 -0.977
N 2.804 2.113 -1.972
C 1.388 1.833 -2.196
C 1.239 0.440 -2.787
H -1.063 1.190 4.211
H -2.006 2.488 3.472
H -0.259 2.669 3.672
H -0.837 2.120 1.303
H 0.126 0.824 2.028
H -2.729 -1.911 -0.404
H -2.533 -1.971 2.716
H -4.977 -4.163 2.531
H -0.258 -1.546 1.438
H 0.323 -2.595 -0.836
H -0.596 -1.296 -1.612
H 1.869 -1.587 -2.363
H 3.908 -0.278 -2.420
H 3.689 -0.925 -0.786
H 4.396 1.480 -0.786
H 2.816 1.246 -0.023
H 2.914 3.067 -1.657
H 0.986 2.574 -2.886
H 0.803 1.891 -1.268
H 0.184 0.219 -2.951
H 1.743 0.405 -3.755

CCO[C@]1(C#N)[C@@H](/C=N/O)[C@@H]1COC1CCNCC1, C13H21N3O3:

Vibrational wavenumbers, cm⁻¹: 19, 27, 35, 52, 62, 76, 90, 104, 120, 124, 150, 179, 217, 233, 246, 250, 284, 321, 356, 362, 377, 398, 399, 417, 442, 449, 470, 481, 530, 570, 620, 657, 686, 754, 799, 827, 830, 850, 860, 904, 918, 924, 935, 945, 966, 976, 1004, 1020, 1053, 1060, 1067, 1086, 1096, 1127, 1135, 1149, 1153, 1159, 1167, 1169, 1186, 1191, 1236, 1249, 1267, 1283, 1290, 1308, 1312, 1313, 1340, 1353, 1356, 1361, 1396, 1406, 1412, 1421, 1430, 1438, 1443, 1478, 1487, 1488, 1494, 1497, 1506, 1510, 1515, 1519, 1533, 1691, 2284, 2931, 2934, 2980, 3014, 3032, 3042, 3051, 3054, 3059, 3087, 3089, 3093, 3105, 3130, 3130, 3135, 3141, 3165, 3180, 3539, 3845
Zero-point energy: 213.7 kcal/mol
Entropy at 298.15 K (vibrations below 60 cm^-1 counted as 60): 611.7 J/(mol K)
Rotational constants (GHz): 0.551, 0.205, 0.172

40
C13H21N3O3
C -4.902 -1.570 1.714
C -4.082 -1.463 0.454
O -3.182 -0.364 0.616
C -2.350 -0.185 -0.472
C -3.028 0.213 -1.694
N -3.597 0.511 -2.656
C -1.113 -1.073 -0.593
C -0.650 -1.570 -1.900
N -0.044 -0.780 -2.696
O 0.274 -1.432 -3.889
C -0.979 0.373 -0.216
C -0.562 0.713 1.196
O 0.694 0.164 1.539
C 1.769 0.533 0.684
C 2.050 2.029 0.682
C 3.305 2.316 -0.130
N 4.428 1.577 0.432
C 4.207 0.139 0.342
C 2.985 -0.233 1.166
H -5.599 -2.402 1.633
H -4.259 -1.737 2.575
H -5.470 -0.656 1.876
H -4.717 -1.285 -0.418
H -3.502 -2.373 0.276
H -1.035 -1.771 0.232
H -0.847 -2.599 -2.189
H 0.683 -0.735 -4.407
H -0.609 1.010 -1.008
H -0.566 1.798 1.322
H -1.271 0.289 1.902
H 1.539 0.217 -0.344
H 1.213 2.585 0.257
H 2.196 2.362 1.712
H 3.117 2.044 -1.181
H 3.536 3.380 -0.101
H 5.279 1.826 -0.053
H 5.088 -0.375 0.723
H 4.052 -0.189 -0.698
H 3.161 0.016 2.213
H 2.788 -1.304 1.098

CCO[C@]1(C#N)[C@H](/C=N/O)CS[C@H]1S(=O)(=O)CN, C9H15N3O4S2:

Vibrational wavenumbers, cm⁻¹: 28, 32, 46, 53, 70, 100, 104, 125, 138, 150, 164, 187, 193, 200, 246, 258, 268, 268, 296, 321, 334, 352, 399, 408, 422, 426, 446, 498, 531, 533, 591, 624, 671, 735, 745, 771, 789, 822, 836, 849, 895, 941, 955, 961, 994, 1042, 1052, 1095, 1098, 1101, 1126, 1143, 1147, 1166, 1173, 1188, 1191, 1199, 1248, 1277, 1287, 1302, 1325, 1341, 1355, 1375, 1396, 1408, 1439, 1452, 1486, 1489, 1494, 1509, 1535, 1651, 1700, 2284, 3021, 3025, 3053, 3070, 3080, 3105, 3122, 3135, 3140, 3140, 3145, 3157, 3521, 3612, 3839
Zero-point energy: 160.1 kcal/mol
Entropy at 298.15 K (vibrations below 60 cm^-1 counted as 60): 608.5 J/(mol K)
Rotational constants (GHz): 0.453, 0.277, 0.254

33
C9H15N3O4S2
C -2.009 -1.782 2.455
C -1.196 -1.586 1.201
O -0.472 -0.363 1.360
C 0.218 0.115 0.230
C 1.061 -0.958 -0.335
N 1.695 -1.836 -0.740
C 1.084 1.292 0.709
C 2.002 0.913 1.823
N 3.252 1.085 1.656
O 3.960 0.696 2.794
C 0.081 2.364 1.123
S -1.259 2.329 -0.106
C -0.788 0.715 -0.780
S -0.205 0.984 -2.475
O 1.154 1.439 -2.452
O -1.226 1.757 -3.120
C -0.251 -0.624 -3.251
N -1.581 -1.176 -3.114
H -2.713 -0.962 2.583
H -1.358 -1.823 3.326
H -2.565 -2.715 2.394
H -1.843 -1.532 0.322
H -0.489 -2.405 1.053
H 1.670 1.636 -0.143
H 1.602 0.510 2.749
H 4.872 0.851 2.535
H 0.540 3.349 1.115
H -0.329 2.154 2.108
H -1.662 0.078 -0.896
H 0.487 -1.260 -2.773
H 0.081 -0.398 -4.270
H -2.231 -0.690 -3.717
H -1.582 -2.154 -3.365